Calculated bond dissociation enthalpies (gas phase, 298.15 K, machine-learned potential, ±2 kJ/mol)

**O=C(O)C1CCCC(C(=O)O)C1**

| bond | radicals formed | bond dissociation enthalpy (kJ/mol) |
| --- | --- | --- |
| C-O | O=[C]C1CCCC(C(=O)O)C1 + [OH] | 456.5 |
| O-H | [O]C(=O)C1CCCC(C(=O)O)C1 + [H] | 456.3 |
| C-H | O=C(O)C1[CH]C(C(=O)O)CCC1 + [H] | 421.1 |
| C-H | O=C(O)C1[CH]CCC(C(=O)O)C1 + [H] | 417.6 |
| C-H | O=C(O)C1C[CH]CC(C(=O)O)C1 + [H] | 415.2 |
| C-C | O=[C]O + O=C(O)C1C[CH]CCC1 | 383.2 |
| C-H | O=C(O)[C]1CCCC(C(=O)O)C1 + [H] | 380.1 |

**O=C(O)C1CCCC(Cc2ccccc2)C1**

| bond | radicals formed | bond dissociation enthalpy (kJ/mol) |
| --- | --- | --- |
| C-H | O=C(O)C1CCCC(Cc2cc[c]cc2)C1 + [H] | 472.3 |
| C-H | O=C(O)C1CCCC(Cc2c[c]ccc2)C1 + [H] | 470.7 |
| C-H | O=C(O)C1CCCC(Cc2[c]cccc2)C1 + [H] | 470.3 |
| C-O | O=[C]C1CCCC(Cc2ccccc2)C1 + [OH] | 456.6 |
| O-H | [O]C(=O)C1CCCC(Cc2ccccc2)C1 + [H] | 456.1 |
| C-C | [CH2]C1CCCC(C(=O)O)C1 + [c]1ccccc1 | 433.0 |
| C-H | O=C(O)C1[CH]C(Cc2ccccc2)CCC1 + [H] | 419.2 |
| C-H | O=C(O)C1[CH]CCC(Cc2ccccc2)C1 + [H] | 418.1 |
| C-H | O=C(O)C1CC[CH]C(Cc2ccccc2)C1 + [H] | 416.6 |
| C-H | O=C(O)C1C[CH]CC(Cc2ccccc2)C1 + [H] | 414.5 |
| C-H | O=C(O)C1CCC[C](Cc2ccccc2)C1 + [H] | 407.8 |
| C-C | O=[C]O + [CH]1CCCC(Cc2ccccc2)C1 | 385.2 |
| C-H | O=C(O)[C]1CCCC(Cc2ccccc2)C1 + [H] | 379.0 |
| C-H | O=C(O)C1CCCC([CH]c2ccccc2)C1 + [H] | 370.6 |
| C-C | O=C(O)C1C[CH]CCC1 + [CH2]c1ccccc1 | 324.5 |